**Bond dissociation enthalpy by substituent, computed (gas phase, 298.15 K, machine-learned potential, ±1.9 kJ/mol)**

| substituent | molecule | product | bond dissociation enthalpy (kJ/mol) |
| --- | --- | --- | --- |
| bromo | O=CN1CCN(Br)CC1 | O=CN1[CH]CN(Br)CC1 + [H] | 394 |
| vinyl | C=CN1CCN(C=O)CC1 | C=CN1C[CH]N(C=O)CC1 + [H] | 394 |
| tert-butyl | CC(C)(C)N1CCN(C=O)CC1 | CC(C)(C)N1C[CH]N(C=O)CC1 + [H] | 394 |
| cyclopropyl | O=CN1CCN(C2CC2)CC1 | O=CN1[CH]CN(C2CC2)CC1 + [H] | 395 |
| phenyl | O=CN1CCN(c2ccccc2)CC1 | O=CN1[CH]CN(c2ccccc2)CC1 + [H] | 395 |
| nitro | O=CN1CCN([N+](=O)[O-])CC1 | O=CN1[CH]CN([N+](=O)[O-])CC1 + [H] | 396 |
| methoxycarbonyl | COC(=O)N1CCN(C=O)CC1 | COC(=O)N1C[CH]N(C=O)CC1 + [H] | 396 |
| H | O=CN1CCNCC1 | O=CN1[CH]CNCC1 + [H] | 396 |
| methylthio | CSN1CCN(C=O)CC1 | CSN1C[CH]N(C=O)CC1 + [H] | 396 |
| acetamido | CC(=O)NN1CCN(C=O)CC1 | CC(=O)NN1C[CH]N(C=O)CC1 + [H] | 399 |
| hydroxy | O=CN1CCN(O)CC1 | O=CN1[CH]CN(O)CC1 + [H] | 399 |
| mercapto | O=CN1CCN(S)CC1 | O=CN1[CH]CN(S)CC1 + [H] | 406 |